**Computed conformers (isolated molecules, atoms numbered as in the SMILES, hydrogens last, ±0.4 kJ/mol)**

**O=C(N[C@@H]1OO[C@H]2CCCC[C@H]21)c1cc2c(nn1)CCCC2**

conformer: shape, energy above the lowest (kJ/mol)
1: O1-C2-N3-C4 0°; C2-N3-C4-O5 -166°; O1-C2-C13-C14 1°, 0.00
2: O1-C2-N3-C4 -3°; C2-N3-C4-O5 -168°; O1-C2-C13-C14 0°, 0.06
3: O1-C2-N3-C4 -7°; C2-N3-C4-O5 -100°; O1-C2-C13-C14 1°, 0.77
4: O1-C2-N3-C4 1°; C2-N3-C4-O5 -156°; O1-C2-C13-C14 4°, 9.78

**C#C[C@@H]1C[C@@H](C#N)CS1**

1: differs in other angles, 0.00
2: differs in other angles, 3.13

**CS[C@H]1C=C[C@H](S)C=C1**

1: C1-S2-C3-C4 -63°; C5-C6-S7-H17 -63°, 0.00
2: C1-S2-C3-C4 -63°; C5-C6-S7-H17 163°, 6.70
3: C1-S2-C3-C4 161°; C5-C6-S7-H17 -65°, 10.54
4: C1-S2-C3-C4 76°; C5-C6-S7-H17 164°, 16.97
5: C1-S2-C3-C4 76°; C5-C6-S7-H17 73°, 17.19

**C=CC[C@@H]1C(=O)NC(=O)[C@H]1C(C)=O**

1: C1-C2-C3-C4 -116°; C2-C3-C4-C5 -178°; C8-C10-C11-C12 -76°, 0.00
2: C1-C2-C3-C4 114°; C2-C3-C4-C5 61°; C8-C10-C11-C12 -71°, 0.75
3: C1-C2-C3-C4 -103°; C2-C3-C4-C5 62°; C8-C10-C11-C12 -77°, 5.21

**C#CCOC(=O)c1cccc(C2CC2)c1**

1: C2-C3-O4-C5 180°; C3-O4-C5-O6 0°; O4-C5-C7-C8 0°; C10-C11-C12-C13 145°, 0.00
2: C2-C3-O4-C5 -177°; C3-O4-C5-O6 0°; O4-C5-C7-C8 3°; C10-C11-C12-C13 -35°, 0.85
3: C2-C3-O4-C5 -180°; C3-O4-C5-O6 0°; O4-C5-C7-C8 180°; C10-C11-C12-C13 -35°, 0.95
4: C2-C3-O4-C5 81°; C3-O4-C5-O6 3°; O4-C5-C7-C8 2°; C10-C11-C12-C13 -36°, 2.16
5: C2-C3-O4-C5 180°; C3-O4-C5-O6 0°; O4-C5-C7-C8 -180°; C10-C11-C12-C13 126°, 4.94

**O=C(Cc1ccnnn1)[C@@H]1CCC[C@@H]2CCC[C@@H]([N+](=O)[O-])[C@H]21**

1: O1-C2-C3-C4 -101°; C2-C3-C4-C5 79°; O1-C2-C10-C11 82°; C17-C18-N19-O20 -139°; C2 on C10 equatorial; C15 on C14 equatorial; C18 on C22 equatorial; C13 on C14 equatorial; N19 on C18 axial; C10 on C22 equatorial, 0.00
2: O1-C2-C3-C4 -3°; C2-C3-C4-C5 -48°; O1-C2-C10-C11 90°; C17-C18-N19-O20 37°; C2 on C10 equatorial; C15 on C14 equatorial; C18 on C22 equatorial; C13 on C14 equatorial; N19 on C18 axial; C10 on C22 equatorial, 0.72
3: O1-C2-C3-C4 -4°; C2-C3-C4-C5 -50°; O1-C2-C10-C11 88°; C17-C18-N19-O20 98°; C2 on C10 equatorial; C15 on C14 equatorial; C18 on C22 equatorial; C13 on C14 equatorial; N19 on C18 axial; C10 on C22 equatorial, 7.37
4: O1-C2-C3-C4 6°; C2-C3-C4-C5 65°; O1-C2-C10-C11 95°; C17-C18-N19-O20 -134°, 13.12
5: O1-C2-C3-C4 -54°; C2-C3-C4-C5 72°; O1-C2-C10-C11 98°; C17-C18-N19-O20 47°, 14.07